Geometry (computed, isolated molecules, Å, at the energy minimum)

37
C11H21NO3S
C -1.574 -3.494 0.364
C 1.152 3.224 1.268
H -2.229 -3.878 -0.415
O -1.507 0.735 1.857
H -2.741 -0.372 0.537
H -0.561 2.380 0.283
H 0.593 3.876 1.937
H 2.807 -1.025 -2.752
H -1.590 -0.083 2.363
H -0.581 -3.351 -0.064
C -2.157 -1.124 -1.301
N -2.557 -1.257 0.079
O 2.729 0.729 -1.770
C 0.327 -0.199 -0.486
H 2.000 -1.546 -0.496
H 0.746 -1.976 -1.664
H -1.688 -2.043 -1.641
O -2.079 -1.999 2.152
H 2.055 2.902 1.791
H 1.351 -0.067 -3.083
H -1.500 -4.210 1.174
C 1.843 1.655 -1.164
C 0.296 2.024 0.861
C -2.080 -2.196 0.941
C 1.107 1.026 0.018
H 0.455 0.654 2.526
H 1.892 0.625 0.672
H 1.124 2.031 -1.906
H -0.421 2.142 2.886
H -3.017 -0.925 -1.938
S -1.057 0.295 -1.571
C 2.046 -0.392 -2.300
C -0.268 1.372 2.126
C 1.287 -1.138 -1.218
H 1.457 3.821 0.411
H 2.468 2.482 -0.846
H -0.129 -0.699 0.367
SMILES: CC(=O)NCS[C@H]1CCOC[C@H]1[C@H](C)CO